A distorted molecule: calculated positions (Å), relaxed positions (Å), forces (eV/Å, ±0.009) and work on the way back, half of force times distance (eV); atoms in the order of the SMILES, hydrogens last

## CC/C(C)=C\CC(=O)O

atom x y z x0 y0 z0 Fx Fy Fz work
C1 -0.088 1.693 1.770 -0.068 1.662 1.855 1.142 -1.724 3.837 0.201
C2 0.627 0.440 1.186 0.654 0.484 1.200 1.415 2.135 -0.737 0.061
C3 0.568 0.553 -0.316 0.575 0.542 -0.303 0.814 0.367 -0.755 -0.004
C4 1.587 1.418 -1.064 1.608 1.399 -0.975 2.043 -2.993 6.520 0.340
C5 -0.340 -0.049 -1.058 -0.357 -0.096 -1.018 -1.571 -1.488 1.364 0.076
C6 -1.404 -0.982 -0.479 -1.437 -0.974 -0.438 -0.062 0.449 1.211 0.028
C7 -0.969 -2.421 -0.497 -1.020 -2.419 -0.495 -1.065 -0.112 0.011 0.027
O8 -0.692 -3.053 0.498 -0.659 -3.082 0.441 0.315 0.075 -1.172 0.038
O9 -1.090 -2.943 -1.771 -1.061 -2.902 -1.755 1.164 -0.623 1.298 0.014
H10 0.378 2.599 1.448 0.321 2.612 1.492 0.081 0.531 -0.328 -0.006
H11 -1.146 1.687 1.639 -1.134 1.632 1.629 -0.655 0.063 -0.514 -0.003
H12 0.051 1.640 2.970 0.052 1.641 2.937 -0.250 0.313 -2.596 0.043
H13 1.722 0.528 1.443 1.706 0.500 1.492 -1.071 -0.273 0.051 0.014
H14 0.256 -0.496 1.539 0.247 -0.456 1.572 -0.314 -0.432 0.311 -0.002
H15 1.435 1.469 -2.025 1.443 1.461 -2.049 -0.701 0.209 -5.075 0.057
H16 2.620 1.015 -0.765 2.606 0.993 -0.802 -1.202 0.248 -0.966 0.024
H17 1.627 2.335 -0.595 1.600 2.410 -0.566 -0.199 2.385 0.620 0.101
H18 -0.337 0.007 -2.098 -0.344 -0.008 -2.098 0.089 0.290 -1.555 -0.002
H19 -2.366 -0.912 -0.983 -2.355 -0.855 -1.013 0.130 0.075 -0.411 0.009
H20 -1.640 -0.763 0.593 -1.639 -0.732 0.600 0.427 -0.020 -0.907 -0.003
H21 -0.654 -3.821 -1.708 -0.737 -3.809 -1.707 -0.526 0.525 -0.206 0.025

Sum of the work: 1.036 eV. Energy above the relaxed shape: 1.021 eV